Conformers, calculated (isolated molecules, atoms numbered as in the SMILES, hydrogens last, from a machine-learned potential, ±0.004 eV)

O=C(O)Cc1cccc(OO)c1:

conformer	shape	ΔE (eV)
1	O1-C2-O3-H13 -1°; O1-C2-C4-C5 -15°; C2-C4-C5-C6 -114°; C8-C9-O10-O11 -180°; C9-O10-O11-H19 -104°	0.000
2	O1-C2-O3-H13 -2°; O1-C2-C4-C5 97°; C2-C4-C5-C6 -83°; C8-C9-O10-O11 -180°; C9-O10-O11-H19 -111°	0.001
3	O1-C2-O3-H13 -2°; O1-C2-C4-C5 93°; C2-C4-C5-C6 -80°; C8-C9-O10-O11 1°; C9-O10-O11-H19 -118°	0.005
4	O1-C2-O3-H13 -2°; O1-C2-C4-C5 95°; C2-C4-C5-C6 -78°; C8-C9-O10-O11 180°; C9-O10-O11-H19 118°	0.006
5	O1-C2-O3-H13 2°; O1-C2-C4-C5 -94°; C2-C4-C5-C6 -96°; C8-C9-O10-O11 1°; C9-O10-O11-H19 -119°	0.008

CC(C)C[C@H](O)[C@H](O)Cc1ccccc1:

conformer	shape	ΔE (eV)
1	C1-C2-C4-C5 176°; C2-C4-C5-O6 -53°; C4-C5-O6-H26 -77°; C4-C5-C7-O8 65°; C5-C7-O8-H28 173°; hydrogen bond O6-H···O8 2.24 Å	0.000
2	C1-C2-C4-C5 179°; C2-C4-C5-O6 -58°; C4-C5-O6-H26 51°; C4-C5-C7-O8 62°; C5-C7-O8-H28 49°; hydrogen bond O8-H···O6 2.23 Å	0.015
3	C1-C2-C4-C5 -62°; C2-C4-C5-O6 -55°; C4-C5-O6-H26 -75°; C4-C5-C7-O8 63°; C5-C7-O8-H28 164°; hydrogen bond O6-H···O8 2.26 Å	0.048
4	C1-C2-C4-C5 175°; C2-C4-C5-O6 -62°; C4-C5-O6-H26 -177°; C4-C5-C7-O8 -178°; C5-C7-O8-H28 -171°	0.078
5	C1-C2-C4-C5 70°; C2-C4-C5-O6 -67°; C4-C5-O6-H26 -57°; C4-C5-C7-O8 178°; C5-C7-O8-H28 -36°; hydrogen bond O8-H···O6 2.13 Å	0.083

CC(=O)CC(=N)CC(F)F:

conformer	shape	ΔE (eV)
1	C1-C2-C4-C5 169°; C2-C4-C5-N6 -114°; C4-C5-C7-C8 -119°; C5-C7-C8-F9 -66°	0.000
2	C1-C2-C4-C5 -111°; C2-C4-C5-N6 -38°; C4-C5-C7-C8 -91°; C5-C7-C8-F9 177°; hydrogen bond N6-H···O3 2.20 Å	0.018
3	C1-C2-C4-C5 179°; C2-C4-C5-N6 -114°; C4-C5-C7-C8 95°; C5-C7-C8-F9 -62°	0.023
4	C1-C2-C4-C5 168°; C2-C4-C5-N6 125°; C4-C5-C7-C8 -53°; C5-C7-C8-F9 68°	0.023
5	C1-C2-C4-C5 -176°; C2-C4-C5-N6 -3°; C4-C5-C7-C8 -95°; C5-C7-C8-F9 180°; hydrogen bond N6-H···O3 2.02 Å	0.038